Conformers, computed (isolated molecules, atoms numbered as in the SMILES, hydrogens last, machine-learned potential, ±0.4 kJ/mol):

NN[C@H]1CCC[C@@H]2CS[C@H]3CCC[C@H]3N[C@H]2O1:

conformer	shape	relative energy (kJ/mol)
1	H18-N1-N2-C3 -85°; N1-N2-C3-C4 -175°	0.0
2	H18-N1-N2-C3 29°; N1-N2-C3-C4 -174°	8.9
3	H18-N1-N2-C3 -85°; N1-N2-C3-C4 -178°	16.3
4	H18-N1-N2-C3 -79°; N1-N2-C3-C4 -60°	17.1
5	H18-N1-N2-C3 -87°; N1-N2-C3-C4 -172°	24.6

NN[C@H]1CCC[C@H]2OCS[C@H]21:

conformer	shape	relative energy (kJ/mol)
1	H12-N1-N2-C3 -153°; N1-N2-C3-C4 180°; N2 on C3 equatorial; O8 on C7 equatorial; S10 on C11 axial	0.0
2	H12-N1-N2-C3 -87°; N1-N2-C3-C4 71°; N2 on C3 equatorial; O8 on C7 equatorial; S10 on C11 axial	5.7
3	H12-N1-N2-C3 -152°; N1-N2-C3-C4 -179°	5.8
4	H12-N1-N2-C3 -152°; N1-N2-C3-C4 71°; N2 on C3 equatorial; O8 on C7 equatorial; S10 on C11 axial	7.2
5	H12-N1-N2-C3 -90°; N1-N2-C3-C4 -55°; N2 on C3 equatorial; O8 on C7 equatorial; S10 on C11 axial	9.5